# Heats of reaction (calculated, gas phase, 298.15 K, machine-learned potential, ±0.8 kcal/mol)

reaction: type, reaction enthalpy (kcal/mol)
C#CCNC(=O)c1cccc(N)c1Cl + Cl → C#CCNC(=O)c1cccc(N)c1 + ClCl: reverse of the chlorination of the aromatic ring, 27.0
C#CCNC(=O)c1ccc([N+](=O)[O-])c(N)c1 + O → C#CCNC(=O)c1cccc(N)c1 + O[N+](=O)[O-]: reverse of the nitration of the aromatic ring with nitric acid, 31.4
C#CC + CNC(=O)c1cccc(N)c1 → C#CCNC(=O)c1cccc(N)c1 + C: reverse of the exchange of groups with methane, -1.1
C=CCNC(=O)c1cccc(N)c1 → C#CCNC(=O)c1cccc(N)c1 + [H][H]: reverse of the hydrogenation of the C#C bond to C=C, 41.9
C#CCNC(=O)c1cc(S(C)(=O)=O)ccc1Cl + Cl → C#CCNC(=O)c1cccc(S(C)(=O)=O)c1 + ClCl: reverse of the chlorination of the aromatic ring, 25.7
C#CCNC(=O)c1cccc(S(C)(=O)=O)c1Cl + Cl → C#CCNC(=O)c1cccc(S(C)(=O)=O)c1 + ClCl: reverse of the chlorination of the aromatic ring, 22.1
C#CC(Cl)NC(=O)c1cccc(S(C)(=O)=O)c1 + Cl → C#CCNC(=O)c1cccc(S(C)(=O)=O)c1 + ClCl: reverse of the chlorination of a saturated carbon, 26.4
C#C + CCNC(=O)c1cccc(S(C)(=O)=O)c1 → C#CCNC(=O)c1cccc(S(C)(=O)=O)c1 + C: reverse of the exchange of groups with methane, -3.8
C=CCNC(=O)c1cccc(SC)c1 → C#CCNC(=O)c1cccc(SC)c1 + [H][H]: reverse of the hydrogenation of the C#C bond to C=C, 42.0
C#CC(Cl)NC(=O)c1cccc(SC)c1 + Cl → C#CCNC(=O)c1cccc(SC)c1 + ClCl: reverse of the chlorination of a saturated carbon, 27.4
C#CC + CNC(=O)c1cccc(SC)c1 → C#CCNC(=O)c1cccc(SC)c1 + C: reverse of the exchange of groups with methane, -1.1
C#CCNC(=O)c1cccc(S(C)=O)c1 + O → C#CCNC(=O)c1cccc(SC)c1 + OO: reverse of the oxidation of the sulfur atom with hydrogen peroxide, 50.5
C#Cc1cccc(C(=O)O)c1 + CN → C#Cc1cccc(C(=O)NC)c1 + O: reverse of the hydrolysis of the C(=O)-N bond, -5.9
C#C + CNC(=O)c1cccc(C)c1 → C#Cc1cccc(C(=O)NC)c1 + C: reverse of the exchange of groups with methane, -7.8
C#Cc1cc(Cl)cc(C(=O)NC)c1 + Cl → C#Cc1cccc(C(=O)NC)c1 + ClCl: reverse of the chlorination of the aromatic ring, 28.5
C#Cc1cccc(C(=O)NC)c1[N+](=O)[O-] + O → C#Cc1cccc(C(=O)NC)c1 + O[N+](=O)[O-]: reverse of the nitration of the aromatic ring with nitric acid, 23.1